# Computed conformers (isolated molecules, atoms numbered as in the SMILES, hydrogens last, ±0.004 eV)

## CC(C)(C)C/C(O)=C/c1ccccc1

conformer: shape | relative energy (eV)
- 1: C1-C2-C5-C6 -63°; C2-C5-C6-O7 -82°; C5-C6-O7-H26 -173°; C6-C8-C9-C10 41° | 0.000
- 2: C1-C2-C5-C6 176°; C2-C5-C6-O7 -84°; C5-C6-O7-H26 173°; C6-C8-C9-C10 136° | 0.003

## CC(C)(C)C/C(O)=C\c1ccccc1

- 1: C1-C2-C5-C6 178°; C2-C5-C6-O7 -83°; C5-C6-O7-H26 180°; C6-C8-C9-C10 55° | 0.000
- 2: C1-C2-C5-C6 -166°; C2-C5-C6-O7 -67°; C5-C6-O7-H26 -180°; C6-C8-C9-C10 53° | 0.016
- 3: C1-C2-C5-C6 164°; C2-C5-C6-O7 63°; C5-C6-O7-H26 179°; C6-C8-C9-C10 -139° | 0.032
- 4: C1-C2-C5-C6 61°; C2-C5-C6-O7 -79°; C5-C6-O7-H26 2°; C6-C8-C9-C10 -125° | 0.044

## CC(C)(C)C/C(O)=C\c1ccco1

- 1: C1-C2-C5-C6 -177°; C2-C5-C6-O7 85°; C5-C6-O7-H25 -180°; C6-C8-C9-C10 171° | 0.000
- 2: C1-C2-C5-C6 -60°; C2-C5-C6-O7 -83°; C5-C6-O7-H25 180°; C6-C8-C9-C10 -176° | 0.000
- 3: C1-C2-C5-C6 -168°; C2-C5-C6-O7 -74°; C5-C6-O7-H25 -178°; C6-C8-C9-C10 -18° | 0.035
- 4: C1-C2-C5-C6 177°; C2-C5-C6-O7 -86°; C5-C6-O7-H25 179°; C6-C8-C9-C10 49° | 0.041
- 5: C1-C2-C5-C6 -76°; C2-C5-C6-O7 65°; C5-C6-O7-H25 180°; C6-C8-C9-C10 -40° | 0.062

## CC(C)/C=C(/O)CC(F)F

- 1: C1-C2-C4-C5 -124°; C4-C5-O6-H19 3°; C4-C5-C7-C8 -103°; C5-C7-C8-F9 68° | 0.000
- 2: C1-C2-C4-C5 -125°; C4-C5-O6-H19 -159°; C4-C5-C7-C8 113°; C5-C7-C8-F9 -178° | 0.064
- 3: C1-C2-C4-C5 122°; C4-C5-O6-H19 3°; C4-C5-C7-C8 -84°; C5-C7-C8-F9 179° | 0.072
- 4: C1-C2-C4-C5 -120°; C4-C5-O6-H19 149°; C4-C5-C7-C8 -109°; C5-C7-C8-F9 -57° | 0.100